Effects of one substituent (computed, gas phase, 298.15 K, ±0.6 kcal/mol)

Bond dissociation enthalpy:

substituent	molecule	product	bond dissociation enthalpy (kcal/mol)
vinyl	C=CCSCN(C)C	[CH2]C=C + CN(C)C[S]	59.7
ethynyl	C#CCSCN(C)C	C#C[CH2] + CN(C)C[S]	61.1
phenyl	CN(C)CSCc1ccccc1	CN(C)C[S] + [CH2]c1ccccc1	62.4
cyano	CN(C)CSCC#N	CN(C)C[S] + [CH2]C#N	65.1
formyl	CN(C)CSCC=O	CN(C)C[S] + [CH2]C=O	66.4
mercapto	CN(C)CSCS	CN(C)C[S] + [CH2]S	66.7
acetamido	CC(=O)NCSCN(C)C	[CH2]NC(C)=O + CN(C)C[S]	68.5
methoxy	COCSCN(C)C	[CH2]OC + CN(C)C[S]	71.0
carbamoyl	CN(C)CSCC(N)=O	CN(C)C[S] + [CH2]C(N)=O	71.4
methyl	CCSCN(C)C	[CH2]C + CN(C)C[S]	71.8
H	CSCN(C)C	[CH3] + CN(C)C[S]	72.4
bromo	CN(C)CSCBr	CN(C)C[S] + [CH2]Br	72.8
acetoxy	CC(=O)OCSCN(C)C	[CH2]OC(C)=O + CN(C)C[S]	72.9
fluoromethyl	CN(C)CSCCF	CN(C)C[S] + [CH2]CF	73.3
hydroxy	CN(C)CSCO	CN(C)C[S] + [CH2]O	73.5
aminomethyl	CN(C)CSCCN	CN(C)C[S] + [CH2]CN	74.3
hydroxymethyl	CN(C)CSCCO	CN(C)C[S] + [CH2]CO	74.6
fluoro	CN(C)CSCF	CN(C)C[S] + [CH2]F	74.6
benzyl	CN(C)CSCCc1ccccc1	CN(C)C[S] + [CH2]Cc1ccccc1	74.7
methylsulfonyl	CN(C)CSCS(C)(=O)=O	CN(C)C[S] + [CH2]S(C)(=O)=O	77.4

Loss of carbon dioxide:

substituent	molecule	product	reaction enthalpy (kcal/mol)
trifluoromethyl	CC(C)(C)C(NC(F)(F)F)C(=O)O	CC(C)(C)CNC(F)(F)F + O=C=O	-7.0
2-hydroxyethyl	CC(C)(C)C(NCCO)C(=O)O	CC(C)(C)CNCCO + O=C=O	-6.5
isopropenyl	C=C(C)NC(C(=O)O)C(C)(C)C	C=C(C)NCC(C)(C)C + O=C=O	-6.3
dimethylamino	CN(C)NC(C(=O)O)C(C)(C)C	CN(C)NCC(C)(C)C + O=C=O	-6.0
H	CC(C)(C)C(N)C(=O)O	CC(C)(C)CN + O=C=O	-5.8
2-oxopropyl	CC(=O)CNC(C(=O)O)C(C)(C)C	CC(=O)CNCC(C)(C)C + O=C=O	-5.7

Proton affinity:

substituent	molecule	product	proton affinity (kcal/mol)
cyano	CC(=O)Oc1cc(C#N)no1	CC(=O)Oc1cc(C#N)[nH+]o1	194.6
fluoro	CC(=O)Oc1cc(F)no1	CC(=O)Oc1cc(F)[nH+]o1	200.9
formyl	CC(=O)Oc1cc(C=O)no1	CC(=O)Oc1cc(C=O)[nH+]o1	201.9
chloro	CC(=O)Oc1cc(Cl)no1	CC(=O)Oc1cc(Cl)[nH+]o1	204.1
carboxy	CC(=O)Oc1cc(C(=O)O)no1	CC(=O)Oc1cc(C(=O)O)[nH+]o1	205.2
bromo	CC(=O)Oc1cc(Br)no1	CC(=O)Oc1cc(Br)[nH+]o1	205.3
carbamoyl	CC(=O)Oc1cc(C(N)=O)no1	CC(=O)Oc1cc(C(N)=O)[nH+]o1	205.9
acetyl	CC(=O)Oc1cc(C(C)=O)no1	CC(=O)Oc1cc(C(C)=O)[nH+]o1	206.2
H	CC(=O)Oc1ccno1	CC(=O)Oc1cc[nH+]o1	207.6
methoxycarbonyl	COC(=O)c1cc(OC(C)=O)on1	COC(=O)c1cc(OC(C)=O)o[nH+]1	209.0
vinyl	C=Cc1cc(OC(C)=O)on1	C=Cc1cc(OC(C)=O)o[nH+]1	212.5
ethyl	CCc1cc(OC(C)=O)on1	CCc1cc(OC(C)=O)o[nH+]1	214.1
hydroxymethyl	CC(=O)Oc1cc(CO)no1	CC(=O)Oc1cc(CO)[nH+]o1	215.0
isopropyl	CC(=O)Oc1cc(C(C)C)no1	CC(=O)Oc1cc(C(C)C)[nH+]o1	215.2
acetoxy	CC(=O)Oc1cc(OC(C)=O)on1	CC(=O)Oc1cc(OC(C)=O)o[nH+]1	215.4
tert-butyl	CC(=O)Oc1cc(C(C)(C)C)no1	CC(=O)Oc1cc(C(C)(C)C)[nH+]o1	216.7
amino	CC(=O)Oc1cc(N)no1	CC(=O)Oc1cc(N)[nH+]o1	217.3
aminomethyl	CC(=O)Oc1cc(CN)no1	CC(=O)Oc1cc(CN)[nH+]o1	218.9
acetamido	CC(=O)Nc1cc(OC(C)=O)on1	CC(=O)Nc1cc(OC(C)=O)o[nH+]1	220.0
dimethylamino	CC(=O)Oc1cc(N(C)C)no1	CC(=O)Oc1cc(N(C)C)[nH+]o1	224.0